Enthalpies of isomers (computed, isolated molecules, 298.15 K, machine-learned potential, ±0.2 kcal/mol)

C9H17NO4S2:

isomer: enthalpy above the lowest of these (kcal/mol)
CS[C@@H]1CCCCC[C@@]1(C(=O)O)S(N)(=O)=O: 0.0
CS[C@@H]1CCCCC[C@]1(C(=O)O)S(N)(=O)=O: 0.6

C9H16N2:

CC#CCN(C)/C=C/N(C)C: 0.0
CC#CCN(C)/C=C\N(C)C: 1.8

C10H12O2S:

O=C(O)C[C@@H]1CC[C@H]1c1cccs1: 0.0
O=C(O)C[C@@H]1CC[C@@H]1c1cccs1: 0.2